# Conformers, calculated (isolated molecules, atoms numbered as in the SMILES, hydrogens last, ±0.1 kcal/mol)

## C[C@H]1[C@H](CO)C[C@](C)(F)C[C@@H]1Br

{"conformer": "1", "shape": "C2-C3-C4-O5 -56°; C3-C4-O5-H20 -176°; C1 on C2 equatorial; C4 on C3 equatorial; C8 on C7 axial; F9 on C7 equatorial; Br12 on C11 equatorial", "relative_energy_kcal_per_mol": 0.00}
{"conformer": "2", "shape": "C2-C3-C4-O5 -59°; C3-C4-O5-H20 76°; C1 on C2 equatorial; C4 on C3 equatorial; C8 on C7 axial; F9 on C7 equatorial; Br12 on C11 equatorial", "relative_energy_kcal_per_mol": 0.49}
{"conformer": "3", "shape": "C2-C3-C4-O5 180°; C3-C4-O5-H20 -177°; C1 on C2 equatorial; C4 on C3 equatorial; C8 on C7 axial; F9 on C7 equatorial; Br12 on C11 equatorial", "relative_energy_kcal_per_mol": 0.49}
{"conformer": "4", "shape": "C2-C3-C4-O5 84°; C3-C4-O5-H20 176°; C1 on C2 equatorial; C4 on C3 equatorial; C8 on C7 axial; F9 on C7 equatorial; Br12 on C11 equatorial", "relative_energy_kcal_per_mol": 1.51}
{"conformer": "5", "shape": "C2-C3-C4-O5 -57°; C3-C4-O5-H20 -69°", "relative_energy_kcal_per_mol": 3.62}

## C[C@H]1[C@H](CO)C[C@@](C)(F)C[C@@H]1Br

{"conformer": "1", "shape": "C2-C3-C4-O5 -59°; C3-C4-O5-H20 76°; C1 on C2 equatorial; C4 on C3 equatorial; C8 on C7 equatorial; F9 on C7 axial; Br12 on C11 equatorial", "relative_energy_kcal_per_mol": 0.00}
{"conformer": "2", "shape": "C2-C3-C4-O5 180°; C3-C4-O5-H20 71°; C1 on C2 equatorial; C4 on C3 equatorial; C8 on C7 equatorial; F9 on C7 axial; Br12 on C11 equatorial", "relative_energy_kcal_per_mol": 1.21}
{"conformer": "3", "shape": "C2-C3-C4-O5 83°; C3-C4-O5-H20 175°; C1 on C2 equatorial; C4 on C3 equatorial; C8 on C7 equatorial; F9 on C7 axial; Br12 on C11 equatorial", "relative_energy_kcal_per_mol": 1.80}
{"conformer": "4", "shape": "C2-C3-C4-O5 -62°; C3-C4-O5-H20 -68°", "relative_energy_kcal_per_mol": 5.93}
{"conformer": "5", "shape": "C2-C3-C4-O5 58°; C3-C4-O5-H20 -178°", "relative_energy_kcal_per_mol": 6.07}

## C[C@H]1[C@@H](CO)C[C@](C)(F)C[C@H]1Br

{"conformer": "1", "shape": "C2-C3-C4-O5 -54°; C3-C4-O5-H20 -176°; C1 on C2 axial; C4 on C3 equatorial; C8 on C7 equatorial; F9 on C7 axial; Br12 on C11 equatorial", "relative_energy_kcal_per_mol": 0.00}
{"conformer": "2", "shape": "C2-C3-C4-O5 -52°; C3-C4-O5-H20 -66°; C1 on C2 axial; C4 on C3 equatorial; C8 on C7 equatorial; F9 on C7 axial; Br12 on C11 equatorial", "relative_energy_kcal_per_mol": 0.05}
{"conformer": "3", "shape": "C2-C3-C4-O5 -171°; C3-C4-O5-H20 63°; C1 on C2 axial; C4 on C3 equatorial; C8 on C7 equatorial; F9 on C7 axial; Br12 on C11 equatorial", "relative_energy_kcal_per_mol": 0.25}
{"conformer": "4", "shape": "C2-C3-C4-O5 78°; C3-C4-O5-H20 177°; C1 on C2 axial; C4 on C3 equatorial; C8 on C7 equatorial; F9 on C7 axial; Br12 on C11 equatorial", "relative_energy_kcal_per_mol": 1.02}
{"conformer": "5", "shape": "C2-C3-C4-O5 -165°; C3-C4-O5-H20 -71°; C1 on C2 axial; C4 on C3 equatorial; C8 on C7 equatorial; F9 on C7 axial; Br12 on C11 equatorial", "relative_energy_kcal_per_mol": 1.11}